Electron affinities of radicals (computed, isolated molecules, 298.15 K, ±0.02 eV):

| radical | anion | electron affinity (eV) |
| --- | --- | --- |
| CC1CCC=C1CC[O] | CC1CCC=C1CC[O-] | 2.059 |
| [NH]C=CC=CC(N)=O | [NH-]C=CC=CC(N)=O | 2.140 |
| [NH]C(=O)C=CC=CN | [NH-]C(=O)C=CC=CN | 2.733 |
| [O]c1ncc(Cl)nn1 | [O-]c1ncc(Cl)nn1 | 3.787 |